Proton affinities, calculated (gas phase, 298.15 K, ±2 kJ/mol):

CNS(=O)(=O)c1c(C=NO)nnn1C(C)=O

ion formed: atom, proton affinity (kJ/mol)
CNS(=O)(=O)c1c(C=NO)[nH+]nn1C(C)=O: N, 894.6
CNS(=O)(=O)c1c(C=[NH+]O)nnn1C(C)=O: N, 888.8
CNS(=O)(=O)c1c(C=NO)n[nH+]n1C(C)=O: N, 837.1
CNS(=O)(=O)c1c(C=NO)nnn1C(C)=[OH+]: O, 813.8

CC(C)(C)CNC(=O)C(N)Br

CC(C)(C)CNC(=[OH+])C(N)Br: O, 905.5
CC(C)(C)CNC(=O)C([NH3+])Br: N, 890.9

CS(=O)(=O)CC=CC(=O)CCc1ccccc1

CS(=O)(=O)CC=CC(=[OH+])CCc1ccccc1: O, 893.8

O=C(O)CCc1cccc(Cc2ccccc2)c1

OC(=[OH+])CCc1cccc(Cc2ccccc2)c1: O, 860.3
O=C([OH2+])CCc1cccc(Cc2ccccc2)c1: O, 808.2

CC(=O)CCc1cccc(N)c1

CC(=O)CCc1cccc([NH3+])c1: N, 904.5
CC(=[OH+])CCc1cccc(N)c1: O, 853.3

O=C(CBr)Nc1cccc(O)c1

Oc1cccc(NC(=[OH+])CBr)c1: O, 863.8
O=C(CBr)Nc1cccc([OH2+])c1: O, 753.4

CC(=O)Oc1cc(C(C)(C)C)no1

CC(=O)Oc1cc(C(C)(C)C)[nH+]o1: N, 906.6
CC(=[OH+])Oc1cc(C(C)(C)C)no1: O, 802.8

CSC1CCN(C2CC2)CC1

CSC1CC[NH+](C2CC2)CC1: N, 972.0
C[SH+]C1CCN(C2CC2)CC1: S, 867.3

NCCC(=O)c1cccc(C(=O)O)c1

[NH3+]CCC(=O)c1cccc(C(=O)O)c1: N, 949.6

CN(C)CC(N)CN(C)C

CN(C)CC(N)C[NH+](C)C: N, 1012.1
CN(C)CC([NH3+])CN(C)C: N, 985.6

C[Si](C)(C)C1(CCCc2cccnc2)CCCCOC1

C[Si](C)(C)C1(CCCc2ccc[nH+]c2)CCCCOC1: N, 975.5
C[Si](C)(C)C1(CCCc2cccnc2)CCCC[OH+]C1: O, 906.2